Tautomers, calculated (gas phase, 298.15 K, from a machine-learned potential, ±0.03 eV)

{"tautomer_a": "CP(C)C1C(=O)NC(=O)C1c1ccc(N)cc1", "tautomer_b": "CP(C)C1C(=O)N=C(O)C1c1ccc(N)cc1", "delta_h_a_to_b_ev": 0.654, "delta_g_a_to_b_ev": 0.656, "b_at_equilibrium": "<1"}
{"tautomer_a": "CP(C)C1C(=O)NC(=O)C1c1ccc(N)cc1", "tautomer_b": "CP(C)c1c(O)[nH]c(O)c1-c1ccc(N)cc1", "delta_h_a_to_b_ev": 1.255, "delta_g_a_to_b_ev": 1.222, "b_at_equilibrium": "<1"}
{"tautomer_a": "CP(C)C1C(=O)NC(=O)C1c1ccc(N)cc1", "tautomer_b": "CP(C)C1C(O)=NC(O)=C1c1ccc(N)cc1", "delta_h_a_to_b_ev": 1.181, "delta_g_a_to_b_ev": 1.175, "b_at_equilibrium": "<1"}
{"tautomer_a": "CP(C)C1C(=O)NC(=O)C1c1ccc(N)cc1", "tautomer_b": "CP(C)C1=C(O)NC(=O)C1c1ccc(N)cc1", "delta_h_a_to_b_ev": 0.756, "delta_g_a_to_b_ev": 0.736, "b_at_equilibrium": "<1"}